## Geometry and vibrations (calculated, isolated molecules, Å, at the energy minimum)

### O=[N+]([O-])[C@@H]1CC[C@H](B(O)O)[C@@H]1CSC1CCC1, C10H18BNO4S

Frequencies (harmonic, cm-1): 34, 40, 56, 68, 83, 102, 106, 149, 162, 167, 178, 221, 243, 273, 288, 319, 354, 376, 406, 438, 535, 553, 557, 595, 618, 667, 697, 710, 725, 749, 775, 788, 820, 856, 880, 888, 896, 923, 928, 939, 948, 957, 985, 1034, 1035, 1042, 1044, 1056, 1077, 1083, 1116, 1141, 1180, 1199, 1202, 1217, 1235, 1253, 1255, 1260, 1266, 1276, 1282, 1285, 1307, 1321, 1326, 1343, 1355, 1362, 1369, 1400, 1414, 1442, 1477, 1482, 1489, 1491, 1511, 1516, 1602, 3034, 3038, 3051, 3055, 3058, 3064, 3067, 3068, 3072, 3108, 3112, 3118, 3120, 3127, 3140, 3141, 3805, 3850
Zero-point energy: 182.7 kcal/mol
Entropy at 298.15 K (vibrations below 60 cm^-1 counted as 60): 557.7 J/(mol K)
Rotational constants (GHz): 0.662, 0.286, 0.262

35
O=[N+]([O-])[C@@H]1CC[C@H](B(O)O)[C@@H]1CSC1CCC1
H 1.84 -0.80 -2.38
H -0.40 -1.66 -2.94
H -2.26 -2.40 -0.66
H -1.47 2.71 3.48
O 1.58 -2.65 -1.74
H -1.44 4.02 2.29
C -0.20 -2.49 -0.21
C -0.48 -0.25 -1.26
H 0.89 2.34 -2.89
N 1.00 -3.18 -0.80
H 0.32 0.76 2.75
H -1.81 1.21 1.50
C -1.09 -1.36 -2.16
H 0.99 3.62 1.90
C -1.34 -2.55 -1.22
H -0.95 2.37 0.47
O 1.32 -4.25 -0.32
H 1.57 -1.18 1.51
C -1.02 1.95 1.47
H 1.02 3.00 3.57
H -0.68 -0.76 0.82
H -1.28 0.42 -0.95
C 1.41 -0.65 0.57
O 1.73 0.14 -2.56
H -0.39 -3.05 0.70
C 0.02 -0.99 0.02
H -2.01 -1.03 -2.64
H 2.20 -0.95 -0.12
O 0.21 1.91 -2.37
C -1.02 3.05 2.55
B 0.56 0.63 -2.06
H -1.42 -3.51 -1.73
S 1.69 1.11 0.82
C 0.38 1.53 1.97
C 0.52 2.93 2.61

### O=[N+]([O-])[C@@H]1CC[C@H](B(O)O)[C@H]1CSC1CCC1, C10H18BNO4S

Frequencies (harmonic, cm-1): 23, 26, 36, 48, 51, 90, 121, 139, 149, 179, 183, 208, 241, 295, 319, 358, 362, 390, 400, 418, 498, 542, 554, 579, 632, 658, 722, 735, 747, 760, 766, 788, 793, 843, 885, 897, 927, 929, 938, 957, 959, 977, 1010, 1035, 1043, 1048, 1059, 1070, 1100, 1118, 1122, 1130, 1167, 1174, 1205, 1233, 1241, 1256, 1257, 1259, 1264, 1274, 1286, 1288, 1309, 1314, 1319, 1342, 1348, 1371, 1386, 1402, 1411, 1427, 1465, 1485, 1493, 1503, 1516, 1518, 1604, 3016, 3033, 3052, 3059, 3063, 3064, 3065, 3067, 3076, 3094, 3104, 3124, 3126, 3130, 3133, 3143, 3618, 3848
Zero-point energy: 182.7 kcal/mol
Entropy at 298.15 K (vibrations below 60 cm^-1 counted as 60): 560.9 J/(mol K)
Rotational constants (GHz): 0.490, 0.344, 0.257

35
O=[N+]([O-])[C@@H]1CC[C@H](B(O)O)[C@H]1CSC1CCC1
S 1.82 1.39 0.52
H -0.44 -0.28 -0.25
H -1.15 4.27 -1.07
O -0.25 0.06 2.64
H -1.13 1.89 0.86
H 1.14 4.67 -0.11
H -1.69 4.30 0.62
H 0.44 0.56 2.17
C 1.67 -0.06 -0.55
B -0.38 -1.21 2.18
H -1.79 -1.55 3.46
H 1.13 -2.33 -1.81
N -0.46 -1.26 -2.57
H 2.58 -0.65 -0.39
O -1.57 -0.78 -2.39
C -0.99 3.86 -0.08
H -0.73 -3.91 -1.37
H 0.63 3.87 1.39
H 1.54 -1.81 1.36
C -0.65 -3.01 -0.76
C 0.51 3.89 0.31
H 0.89 2.53 -1.35
C 0.10 -3.23 0.55
C 0.20 -1.93 -1.41
H 0.98 -3.84 0.37
C 0.51 -1.80 1.01
H -1.44 1.78 -0.90
O 0.16 -1.22 -3.62
C 0.63 2.48 -0.29
C -0.90 2.32 -0.12
H 1.69 0.29 -1.58
O -1.32 -2.01 2.76
H -0.52 -3.74 1.29
C 0.44 -0.92 -0.28
H -1.65 -2.62 -0.58

### O=[N+]([O-])[C@@H]1CC[C@@H](Br)C[C@@]1(B(O)O)C(F)(F)F, C7H10BBrF3NO4

Frequencies (harmonic, cm-1): 43, 70, 70, 84, 102, 131, 140, 150, 176, 202, 242, 258, 269, 292, 319, 339, 350, 378, 429, 457, 468, 482, 507, 559, 576, 598, 649, 680, 714, 725, 744, 791, 843, 879, 934, 945, 968, 1011, 1030, 1030, 1052, 1083, 1114, 1133, 1152, 1193, 1204, 1219, 1234, 1262, 1300, 1305, 1319, 1339, 1356, 1375, 1381, 1401, 1416, 1418, 1438, 1493, 1502, 1509, 1617, 3043, 3050, 3067, 3105, 3110, 3113, 3127, 3156, 3841, 3900
Zero-point energy: 121.5 kcal/mol
Entropy at 298.15 K (vibrations below 60 cm^-1 counted as 60): 542.4 J/(mol K)
Rotational constants (GHz): 0.571, 0.238, 0.221

27
O=[N+]([O-])[C@@H]1CC[C@@H](Br)C[C@@]1(B(O)O)C(F)(F)F
O -1.09 0.38 2.82
H 0.79 0.07 -2.71
O 1.47 -0.86 2.11
C 1.70 0.18 -0.75
C -0.28 1.46 -1.49
B -0.46 0.60 1.64
O 2.27 -2.42 0.82
H -0.09 2.28 -0.81
H -2.12 0.93 -0.51
H -1.51 -0.27 -1.63
F -1.58 -2.36 -0.46
C -1.22 0.44 -0.85
H 0.17 2.30 2.29
Br -1.21 2.27 -3.00
C 0.80 -0.88 -0.13
H 1.94 0.94 -0.01
H 2.63 -0.30 -1.06
N 1.56 -1.45 1.04
H 0.68 -1.72 -0.81
H -1.48 -0.48 2.94
O 0.17 1.79 1.47
C -1.48 -1.53 0.59
F -1.04 -2.28 1.62
C 1.01 0.82 -1.95
H 1.66 1.57 -2.40
F -2.72 -1.14 0.90
C -0.57 -0.34 0.33

### O=[N+]([O-])[C@@H]1CC[C@@H](Br)C[C@]1(B(O)O)C(F)(F)F, C7H10BBrF3NO4

Frequencies (harmonic, cm-1): 41, 55, 71, 82, 116, 124, 133, 152, 178, 208, 251, 266, 270, 287, 322, 342, 353, 419, 450, 466, 470, 506, 519, 546, 556, 578, 604, 649, 682, 729, 762, 809, 836, 872, 919, 945, 975, 1005, 1019, 1037, 1045, 1084, 1118, 1127, 1153, 1180, 1192, 1223, 1232, 1253, 1289, 1325, 1334, 1347, 1359, 1370, 1386, 1392, 1406, 1408, 1454, 1491, 1503, 1511, 1614, 3042, 3068, 3072, 3087, 3110, 3120, 3141, 3147, 3862, 3898
Zero-point energy: 121.4 kcal/mol
Entropy at 298.15 K (vibrations below 60 cm^-1 counted as 60): 542.0 J/(mol K)
Rotational constants (GHz): 0.582, 0.238, 0.225

27
O=[N+]([O-])[C@@H]1CC[C@@H](Br)C[C@]1(B(O)O)C(F)(F)F
O -2.66 -0.90 1.70
C -0.26 -1.06 -1.02
C -0.63 -0.13 0.17
H 2.51 -0.86 -0.89
C 2.00 0.02 -1.31
C 0.73 -0.45 -2.00
H 1.17 -0.52 1.21
O -0.65 -2.09 1.71
Br 1.17 -1.80 -3.34
C 1.68 1.01 -0.20
H -3.13 -0.12 1.40
F -0.97 1.80 -1.24
N 0.43 1.24 1.97
C -1.52 1.00 -0.31
O 0.99 2.32 2.06
F -1.91 1.80 0.69
H 0.28 0.35 -2.57
B -1.38 -1.03 1.28
H 2.67 0.47 -2.03
H -1.12 -2.60 2.37
H 0.19 -1.96 -0.59
O -0.33 0.77 2.81
C 0.70 0.37 0.77
H -1.17 -1.37 -1.54
H 1.27 1.94 -0.60
F -2.65 0.50 -0.86
H 2.59 1.27 0.34

### O=[N+]([O-])[C@@H]1CC[C@H](Br)C[C@@]1(B(O)O)C(F)(F)F, C7H10BBrF3NO4

Frequencies (harmonic, cm-1): 40, 61, 64, 82, 118, 127, 138, 159, 171, 230, 247, 254, 276, 301, 326, 353, 373, 382, 430, 474, 493, 516, 517, 537, 570, 591, 621, 650, 696, 721, 754, 820, 845, 884, 888, 948, 958, 972, 1000, 1026, 1043, 1079, 1107, 1140, 1170, 1171, 1194, 1217, 1243, 1250, 1285, 1315, 1322, 1344, 1363, 1371, 1385, 1387, 1401, 1410, 1450, 1493, 1497, 1511, 1611, 3042, 3052, 3080, 3102, 3110, 3124, 3132, 3144, 3856, 3896
Zero-point energy: 121.4 kcal/mol
Entropy at 298.15 K (vibrations below 60 cm^-1 counted as 60): 540.6 J/(mol K)
Rotational constants (GHz): 0.496, 0.271, 0.238

27
O=[N+]([O-])[C@@H]1CC[C@H](Br)C[C@@]1(B(O)O)C(F)(F)F
H -1.24 2.64 0.06
N 0.61 1.51 -1.37
C -1.37 -1.51 -0.15
H -1.30 0.74 -1.53
H 0.68 -1.53 -3.50
H 0.91 2.10 1.23
F -2.21 -1.44 -1.18
F -2.08 -1.18 0.95
H -0.67 -0.17 2.52
Br 1.54 0.26 3.49
O 1.77 -2.11 -1.43
H 1.74 -0.31 0.68
C 0.74 -0.66 0.94
O 0.17 -1.11 -2.81
C -1.05 1.64 0.43
O 1.68 0.93 -1.46
C -0.03 1.66 1.57
C -0.56 0.78 -0.73
O 0.39 2.64 -1.76
F -1.02 -2.79 0.00
H 2.09 -2.21 -0.53
B 0.69 -1.30 -1.58
H -1.99 1.23 0.77
H -0.40 2.27 2.39
C -0.12 -0.64 -0.35
C 0.22 0.24 2.05
H 0.82 -1.68 1.31

### O=[N+]([O-])[C@@H]1CC[C@H](Br)C[C@]1(B(O)O)C(F)(F)F, C7H10BBrF3NO4

Frequencies (harmonic, cm-1): 38, 52, 62, 70, 88, 114, 139, 148, 205, 226, 233, 252, 286, 297, 310, 328, 349, 390, 438, 457, 459, 497, 519, 554, 577, 602, 638, 699, 711, 732, 766, 816, 838, 885, 892, 945, 957, 962, 977, 1019, 1028, 1080, 1123, 1142, 1171, 1190, 1209, 1221, 1233, 1268, 1287, 1300, 1329, 1347, 1358, 1376, 1384, 1388, 1398, 1406, 1438, 1489, 1494, 1505, 1614, 3047, 3073, 3082, 3090, 3097, 3133, 3142, 3153, 3866, 3872
Zero-point energy: 121.3 kcal/mol
Entropy at 298.15 K (vibrations below 60 cm^-1 counted as 60): 546.3 J/(mol K)
Rotational constants (GHz): 0.520, 0.266, 0.234

27
O=[N+]([O-])[C@@H]1CC[C@H](Br)C[C@]1(B(O)O)C(F)(F)F
F 2.42 -0.78 -1.44
O -1.22 1.86 -1.50
C -0.19 1.01 1.52
C -1.01 -1.30 1.04
H 0.24 1.67 2.28
O 2.97 1.59 0.53
H -2.74 -0.04 -2.34
H -1.28 -0.24 2.89
F 1.60 0.96 -2.39
B -1.08 0.51 -1.42
H -1.11 1.49 1.18
C 0.26 -0.06 -0.73
F 0.80 -0.99 -2.83
N 2.15 0.72 0.78
C -0.52 -0.36 2.12
H 0.91 -1.87 0.29
C -0.02 -1.44 -0.09
O -1.97 -0.39 -1.89
C 0.74 0.97 0.31
C 1.28 -0.22 -1.85
H 0.80 1.95 -0.15
H -0.42 -2.11 -0.85
O 2.38 -0.30 1.42
H -1.98 -0.98 0.66
Br -1.37 -3.05 1.82
H 0.37 -0.78 2.59
H -2.00 2.18 -1.95